**Computed isomers (gas phase, 298.15 K)**

C7H11ClO (±0.19 kcal/mol)

isomer: enthalpy above the lowest of these (kcal/mol)
CC(=O)[C@H]1CC[C@@H]1CCl: 0.0
CC(=O)[C@H]1CC[C@H]1CCl: 1.0

C6H10FNO2 (±0.5 kcal/mol)

CC(=O)N1CCO[C@H](F)C1: 0.0
CC(=O)ON1CC[C@H](F)C1: 33.3
CC(=O)O[C@H]1CCN(F)C1: 39.4
CC(=O)[C@H]1CN(F)CCO1: 57.1

C6H13NO2S (±0.2 kcal/mol)

CN(C)CO/C=C/[S@](C)=O: 0.0
CN(C)CO/C=C\[S@](C)=O: 2.2

C14H18N4O (±0.3 kcal/mol)

CC(C)(C)c1c(NN)ccc2cnc(/C=N/O)cc12: 0.0
CC(C)(C)c1c(NN)ccc2cnc(/C=N\O)cc12: 0.9